Computed electron affinities of radicals (isolated molecules, 298.15 K, machine-learned potential, ±0.02 eV)

radical: anion | electron affinity (eV)
[O]CCC1CCCC1F: [O-]CCC1CCCC1F | 2.170
CSc1nonc1[N]O: CSc1nonc1[N-]O | 2.172
CSc1nonc1N[O]: CSc1nonc1N[O-] | 1.626
N#C[C](C=O)CC=O: N#C[C-](C=O)CC=O | 3.240
N#CC([CH]C=O)C=O: N#CC(C=O)[CH-]C=O | 2.868
[CH2]C(=O)OCC1CCC1: [CH2-]C(=O)OCC1CCC1 | 1.802
CSSCC[O]: CSSCC[O-] | 2.384
CC1CCCC([S])C1: CC1CCCC([S-])C1 | 2.112
CCC(=O)C=C(C)[O]: CCC(=O)C=C(C)[O-] | 2.780
C=CC(=O)OCC[NH]: C=CC(=O)OCC[NH-] | 1.064
COC[C]([SiH3])C#N: COC[C-]([SiH3])C#N | 2.356
C[N]S(=O)(=O)CC(=O)O: C[N-]S(=O)(=O)CC(=O)O | 3.707
CNS(=O)(=O)[CH]C(=O)O: CNS(=O)(=O)[CH-]C(=O)O | 3.312
CNS(=O)(=O)CC([O])=O: CNS(=O)(=O)CC(=O)[O-] | 4.420